Calculated positions (Å), relaxed molecules. Atoms in the order of the SMILES, hydrogens last

atom x y z
N1 -0.325 3.623 -0.962
C2 -1.369 3.422 -1.786
O3 -1.739 4.241 -2.614
C4 -2.139 2.137 -1.703
C5 -2.059 1.029 -0.950
C6 -1.114 0.678 0.131
O7 -0.181 1.326 0.553
O8 -1.440 -0.525 0.624
C9 -0.582 -1.025 1.673
C10 0.649 -1.663 1.101
C11 0.585 -2.922 0.514
C12 1.741 -3.477 -0.017
N13 2.931 -2.870 0.006
C14 2.983 -1.663 0.573
C15 1.881 -1.021 1.127
H16 0.170 4.489 -1.058
H17 -0.041 2.919 -0.297
H18 -2.933 2.155 -2.438
H19 -2.788 0.253 -1.139
H20 -0.330 -0.211 2.347
H21 -1.196 -1.758 2.187
H22 -0.350 -3.465 0.469
H23 1.717 -4.456 -0.478
H24 3.953 -1.185 0.583
H25 1.979 -0.034 1.558

Bonds of each atom but hydrogen, with their lengths:
N1: C2 1.345, H16 1.002, H17 1.009
C2: N1 1.345, O3 1.222, C4 1.500
O3: C2 1.222
C4: C2 1.500, C5 1.342, H18 1.082
C5: C4 1.342, C6 1.478, H19 1.081
C6: C5 1.478, O7 1.212, O8 1.340
O7: C6 1.212
O8: C6 1.340, C9 1.444
C9: O8 1.444, C10 1.500, H20 1.086, H21 1.086
C10: C9 1.500, C11 1.391, C15 1.389
C11: C10 1.391, C12 1.388, H22 1.082
C12: C11 1.388, N13 1.336, H23 1.082
N13: C12 1.336, C14 1.335
C14: N13 1.335, C15 1.390, H24 1.081
C15: C10 1.389, C14 1.390, H25 1.081

Double bonds: C2=O3, C4=C5, C6=O7
Aromatic bonds: C10:C11, C10:C15, C11:C12, C12:N13, N13:C14, C14:C15

SMILES: NC(=O)/C=C\C(=O)OCc1ccncc1

---

atom x y z
O1 -1.061 2.099 -0.539
C2 0.135 1.959 -0.511
C3 0.841 0.633 -0.650
O4 -0.022 -0.435 -0.961
C5 -0.847 -0.835 0.055
N6 -0.139 -1.759 1.041
O7 -0.869 -2.287 1.861
O8 1.069 -1.884 0.964
H9 0.812 2.819 -0.365
H10 1.420 0.441 0.259
H11 1.555 0.709 -1.470
H12 -1.656 -1.430 -0.352
H13 -1.239 -0.027 0.668

Bonds of each atom but hydrogen, with their lengths:
O1: C2 1.204
C2: O1 1.204, C3 1.509, H9 1.104
C3: C2 1.509, O4 1.408, H10 1.095, H11 1.090
O4: C3 1.408, C5 1.369
C5: O4 1.369, N6 1.526, H12 1.084, H13 1.087
N6: C5 1.526, O7 1.218, O8 1.217
O7: N6 1.218
O8: N6 1.217

Double bonds: O1=C2, N6=O7

SMILES: O=CCOC[N+](=O)[O-]